Acidities, computed (gas phase, 298.15 K, ±0.6 kcal/mol):

**C=CC=C(C(=O)S(C)=O)C(F)F**

{"ion_formed": "C=CC=C(C(=O)S([CH2-])=O)C(F)F", "atom": "C", "deprotonation_enthalpy_kcal_per_mol": 357.7}

**C=CC=C(C(=O)S)c1ccc([N+](=O)[O-])cc1**

{"ion_formed": "C=CC=C(C(=O)[S-])c1ccc([N+](=O)[O-])cc1", "atom": "S", "deprotonation_enthalpy_kcal_per_mol": 322.9}

**C=CC=C(C(=O)[Si](C)(C)C)S(C)=O**

{"ion_formed": "C=CC=C(C(=O)[Si](C)(C)C)S([CH2-])=O", "atom": "C", "deprotonation_enthalpy_kcal_per_mol": 361.1}